# Torsional energies (computed, isolated molecules, the rest relaxed at each angle, atoms numbered as in the SMILES, hydrogens last, machine-learned potential, ±0.1 kcal/mol)

## CC(=O)NC1C=CNC=C1

C1-C2-N4-C5 angle (degrees)	relative energy (kcal/mol)
0	2.6
30	2.8
60	6.1
90	11.7
120	6.6
150	1.2
180	0.0
210	1.2
240	6.6
270	11.7
300	6.1
330	2.8

## C=C[C@@H]1C[C@@H]1c1ccc(F)cc1

C1-C2-C3-C4 angle (degrees)	relative energy (kcal/mol)
0	1.5
30	2.0
60	3.1
90	3.2
120	2.7
150	3.3
180	1.4
210	0.0
240	0.9
270	2.9
300	2.7
330	1.5

## FC(F)[C@@H]1O[C@@H]1[SiH3]

F1-C2-C4-O5 angle (degrees)	relative energy (kcal/mol)
0	3.7
30	2.1
60	2.3
90	4.0
120	3.6
150	1.7
180	1.1
210	1.9
240	0.9
270	0.0
300	1.1
330	3.5

## FC(F)(F)c1ccc([C@@H]2C=CCCC2)cc1

F1-C2-C5-C6 angle (degrees)	relative energy (kcal/mol)
0	0.0
30	0.0
60	0.0
90	0.0
120	0.0
150	0.0
180	0.0
210	0.0
240	0.0
270	0.0
300	0.0
330	0.0

## Cc1cc(-c2ccco2)[nH]n1

C3-C4-C5-C6 angle (degrees)	relative energy (kcal/mol)
0	0.0
30	0.7
60	2.5
90	3.7
120	2.7
150	1.4
180	1.2
210	1.4
240	2.7
270	3.7
300	2.5
330	0.7

## C#Cc1ccc(OC)o1

C5-C6-O7-C8 angle (degrees)	relative energy (kcal/mol)
0	0.0
30	1.1
60	2.7
90	2.4
120	1.5
150	1.0
180	0.9
210	1.0
240	1.5
270	2.4
300	2.7
330	1.1